Bond dissociation enthalpies of N#Cc1ccc(-c2cnc[nH]2)cc1, computed (isolated molecules, 298.15 K, ±0.02 eV)

bond	radicals formed	bond dissociation enthalpy (eV)
C-C	[C]#N + [c]1ccc(-c2cnc[nH]2)cc1	5.810
C-C	N#Cc1cc[c]cc1 + [c]1cnc[nH]1	5.492
C-H	N#Cc1[c]cc(-c2cnc[nH]2)cc1 + [H]	4.969
C-H	N#Cc1c[c]c(-c2cnc[nH]2)cc1 + [H]	4.862
C-H	N#Cc1ccc(-c2[c]nc[nH]2)cc1 + [H]	5.072
C-H	N#Cc1ccc(-c2cn[c][nH]2)cc1 + [H]	5.075
N-H	N#Cc1ccc(C2=CN=C[N]2)cc1 + [H]	3.923